Calculated conformers (isolated molecules, atoms numbered as in the SMILES, hydrogens last, ±0.004 eV):

CC(C)C=C=CB(O)O

conformer,shape,ΔE (eV)
1,C1-C2-C4-C5 -124°; C5-C6-B7-O8 -179°; C6-B7-O8-H19 -180°; C6-B7-O9-H20 1°,0.000
2,C1-C2-C4-C5 -7°; C5-C6-B7-O8 1°; C6-B7-O8-H19 1°; C6-B7-O9-H20 180°,0.002
3,C1-C2-C4-C5 -53°; C5-C6-B7-O8 -2°; C6-B7-O8-H19 -1°; C6-B7-O9-H20 180°,0.081
4,C1-C2-C4-C5 -121°; C5-C6-B7-O8 0°; C6-B7-O8-H19 -180°; C6-B7-O9-H20 180°,0.213

CC(C)C=C=CC(C)C

conformer,shape,ΔE (eV)
1,C1-C2-C4-C5 -4°; C5-C6-C7-C8 -4°,0.000
2,C1-C2-C4-C5 -121°; C5-C6-C7-C8 1°,0.005
3,C1-C2-C4-C5 2°; C5-C6-C7-C8 -122°,0.009
4,C1-C2-C4-C5 122°; C5-C6-C7-C8 -123°,0.015
5,C1-C2-C4-C5 121°; C5-C6-C7-C8 -117°,0.031

CC(C)C=C=CCC(=O)O

conformer,shape,ΔE (eV)
1,C1-C2-C4-C5 0°; C5-C6-C7-C8 122°; C6-C7-C8-O9 10°; C7-C8-O10-H22 -179°,0.000
2,C1-C2-C4-C5 3°; C5-C6-C7-C8 -131°; C6-C7-C8-O9 -8°; C7-C8-O10-H22 179°,0.007
3,C1-C2-C4-C5 -120°; C5-C6-C7-C8 128°; C6-C7-C8-O9 8°; C7-C8-O10-H22 -179°,0.014
4,C1-C2-C4-C5 -117°; C5-C6-C7-C8 -130°; C6-C7-C8-O9 -10°; C7-C8-O10-H22 179°,0.017
5,C1-C2-C4-C5 117°; C5-C6-C7-C8 115°; C6-C7-C8-O9 -118°; C7-C8-O10-H22 -179°,0.028